**Electron affinities of radicals, computed (isolated molecules, 298.15 K, ±0.5 kcal/mol)**

radical: anion | electron affinity (kcal/mol)
CN(C)C([O])C=CC=O: CN(C)C([O-])C=CC=O | 66.2
[CH2]C(=O)C=CCC1CC1: [CH2-]C(=O)C=CCC1CC1 | 45.9